A relaxed molecule: computed positions (Å); atoms in no particular order

atom	x (Å)	y (Å)	z (Å)
H1	3.136	0.377	-0.566
H2	-2.759	1.423	-0.778
C3	-1.049	-1.012	0.628
H4	1.938	-0.651	-1.359
H5	1.717	1.096	-1.329
C6	-0.160	-0.023	0.359
H7	1.649	-0.739	1.126
C8	2.072	0.244	-0.753
C9	-2.328	-0.547	0.178
H10	1.491	1.008	1.176
H11	-3.271	-1.061	0.228
C12	1.303	0.125	0.561
H13	-0.821	-1.956	1.092
O14	-0.801	1.028	-0.231
C15	-2.116	0.688	-0.330

Bonds of each atom but hydrogen, with their lengths:
C3: C6 1.357, C9 1.433, H13 1.076
C6: C3 1.357, C12 1.484, O14 1.365
C8: H1 1.088, H4 1.089, H5 1.088, C12 1.527
C9: C3 1.433, H11 1.075, C15 1.352
C12: C6 1.484, H7 1.089, C8 1.527, H10 1.092
O14: C6 1.365, C15 1.362
C15: H2 1.074, C9 1.352, O14 1.362

Aromatic bonds: C3:C6, C3:C9, C6:O14, C9:C15, O14:C15

SMILES: CCc1ccco1

Atoms in the order of the SMILES: C8, C12, C6, C3, C9, C15, O14